Conformers, computed (gas phase, atoms numbered as in the SMILES, hydrogens last, machine-learned potential, ±0.4 kJ/mol):

CC[C@@H](C(=O)O)c1cc(Cl)ccc1S(C)(=O)=O

conformer	shape	energy above the lowest (kJ/mol)
1	C1-C2-C3-C4 -61°; C2-C3-C4-O5 136°; C3-C4-O6-H24 -177°; C2-C3-C7-C8 -81°; C12-C13-S14-C15 -104°	0.0
2	C1-C2-C3-C4 174°; C2-C3-C4-O5 99°; C3-C4-O6-H24 179°; C2-C3-C7-C8 -47°; C12-C13-S14-C15 104°	0.2
3	C1-C2-C3-C4 83°; C2-C3-C4-O5 158°; C3-C4-O6-H24 -178°; C2-C3-C7-C8 99°; C12-C13-S14-C15 80°	1.3
4	C1-C2-C3-C4 171°; C2-C3-C4-O5 -49°; C3-C4-O6-H24 177°; C2-C3-C7-C8 -41°; C12-C13-S14-C15 103°	3.3
5	C1-C2-C3-C4 165°; C2-C3-C4-O5 -30°; C3-C4-O6-H24 174°; C2-C3-C7-C8 102°; C12-C13-S14-C15 74°	5.5

CCC[C@@H](C=O)CC=O

conformer	shape	energy above the lowest (kJ/mol)
1	C1-C2-C3-C4 176°; C2-C3-C4-C5 -67°; C3-C4-C5-O6 118°; C3-C4-C7-C8 165°; C4-C7-C8-O9 -9°	0.0
2	C1-C2-C3-C4 -58°; C2-C3-C4-C5 174°; C3-C4-C5-O6 109°; C3-C4-C7-C8 173°; C4-C7-C8-O9 -10°	1.0
3	C1-C2-C3-C4 176°; C2-C3-C4-C5 61°; C3-C4-C5-O6 82°; C3-C4-C7-C8 175°; C4-C7-C8-O9 2°	1.3
4	C1-C2-C3-C4 176°; C2-C3-C4-C5 71°; C3-C4-C5-O6 126°; C3-C4-C7-C8 74°; C4-C7-C8-O9 5°	3.3
5	C1-C2-C3-C4 -177°; C2-C3-C4-C5 175°; C3-C4-C5-O6 125°; C3-C4-C7-C8 -51°; C4-C7-C8-O9 110°	5.0

N[C@@H]1CCC=C[C@H]1CCl

conformer	shape	energy above the lowest (kJ/mol)
1	H10-N1-C2-C3 56°; C6-C7-C8-Cl9 -66°	0.0
2	H10-N1-C2-C3 50°; C6-C7-C8-Cl9 60°	0.1
3	H10-N1-C2-C3 73°; C6-C7-C8-Cl9 -170°	3.3
4	H10-N1-C2-C3 -173°; C6-C7-C8-Cl9 64°	4.7
5	H10-N1-C2-C3 -51°; C6-C7-C8-Cl9 -64°	4.9

CN(C)c1nsnc1C[C@@H](CO)[C@@H](O)[C@@]12CCCC[C@@H]1CC2

conformer	shape	energy above the lowest (kJ/mol)
1	C1-N2-C4-N5 13°; N7-C8-C9-C10 -93°; C8-C9-C10-C11 49°; C9-C10-C11-O12 54°; C10-C11-O12-H34 -78°; hydrogen bond O12-H···N7 2.22 Å; hydrogen bond O14-H···O12 1.96 Å	0.0
2	C1-N2-C4-N5 10°; N7-C8-C9-C10 -33°; C8-C9-C10-C11 147°; C9-C10-C11-O12 63°; C10-C11-O12-H34 -77°; hydrogen bond O14-H···O12 2.01 Å	13.0
3	C1-N2-C4-N5 114°; N7-C8-C9-C10 56°; C8-C9-C10-C11 -67°; C9-C10-C11-O12 81°; C10-C11-O12-H34 -74°; hydrogen bond O12-H···N7 1.91 Å; hydrogen bond O14-H···O12 2.10 Å	21.5
4	C1-N2-C4-N5 124°; N7-C8-C9-C10 29°; C8-C9-C10-C11 75°; C9-C10-C11-O12 61°; C10-C11-O12-H34 35°; hydrogen bond O12-H···O14 2.05 Å	22.0
5	C1-N2-C4-N5 123°; N7-C8-C9-C10 87°; C8-C9-C10-C11 -53°; C9-C10-C11-O12 -50°; C10-C11-O12-H34 80°; hydrogen bond O12-H···N7 2.11 Å	23.1